**Reaction thermochemistry, computed (isolated molecules, 298.15 K, ±2 kJ/mol)**

{"reaction": "C=Cc1cc(C=O)no1 + O[N+](=O)[O-] = C=Cc1onc(C=O)c1[N+](=O)[O-] + O", "type": "nitration of the aromatic ring with nitric acid", "reaction_enthalpy_kj_per_mol": -77}
{"reaction": "C=Cc1cc(C=O)no1 + C=CC=C = O=Cc1cc(C2CC=CCC2)on1", "type": "Diels-Alder reaction with 1,3-butadiene", "reaction_enthalpy_kj_per_mol": -160}
{"reaction": "C=Cc1cc(C=O)no1 + O = C=Cc1cc(C(O)O)no1", "type": "hydration of the carbonyl group", "reaction_enthalpy_kj_per_mol": -23}
{"reaction": "C=Cc1cc(C=O)no1 + Cl = CC(Cl)c1cc(C=O)no1", "type": "addition of hydrogen chloride to the C=C bond", "reaction_enthalpy_kj_per_mol": -49}
{"reaction": "C=Cc1cc(C=O)no1 + NO = C=Cc1cc(C=NO)no1 + O", "type": "oxime formation", "reaction_enthalpy_kj_per_mol": -58}
{"reaction": "C=Cc1cc(C=O)no1 + O = CC(O)c1cc(C=O)no1", "type": "addition of water to the C=C bond", "reaction_enthalpy_kj_per_mol": -34}
{"reaction": "C=Cc1cc(C=O)no1 + [H][H] = CCc1cc(C=O)no1", "type": "hydrogenation of the C=C bond", "reaction_enthalpy_kj_per_mol": -122}
{"reaction": "C=Cc1cc(C=O)no1 + CN = C=Cc1cc(C=NC)no1 + O", "type": "imine formation with methylamine", "reaction_enthalpy_kj_per_mol": -32}
{"reaction": "O=CC1CNC1=O + C = C=O + CC1CNC1=O", "type": "exchange of groups with methane", "reaction_enthalpy_kj_per_mol": 37}
{"reaction": "O=CC1CNC1=O + OO = O=C(O)C1CNC1=O + O", "type": "oxidation of the C(=O)-H group with hydrogen peroxide", "reaction_enthalpy_kj_per_mol": -367}
{"reaction": "O=CC1CNC1=O + CO = COC(O)C1CNC1=O", "type": "addition of methanol to the carbonyl group", "reaction_enthalpy_kj_per_mol": -62}
{"reaction": "O=CC1CNC1=O + ClCl = O=CC1C(=O)NC1Cl + Cl", "type": "chlorination of a saturated carbon", "reaction_enthalpy_kj_per_mol": -127}
{"reaction": "O=CC1CNC1=O + CN = CN=CC1CNC1=O + O", "type": "imine formation with methylamine", "reaction_enthalpy_kj_per_mol": -25}
{"reaction": "O=CC1CNC1=O + C#N = N#CC(O)C1CNC1=O", "type": "addition of hydrogen cyanide to the carbonyl group", "reaction_enthalpy_kj_per_mol": -62}
{"reaction": "O=CC1CNC1=O + NO = O=C1NCC1C=NO + O", "type": "oxime formation", "reaction_enthalpy_kj_per_mol": -55}
{"reaction": "O=CC1CNC1=O + ClCl = O=CC1(Cl)CNC1=O + Cl", "type": "chlorination of a saturated carbon", "reaction_enthalpy_kj_per_mol": -111}
{"reaction": "COOCCCCl + C = CCCCl + COOC", "type": "exchange of groups with methane", "reaction_enthalpy_kj_per_mol": 26}
{"reaction": "COOCCCCl + ClCl = COOCCC(Cl)Cl + Cl", "type": "chlorination of a saturated carbon", "reaction_enthalpy_kj_per_mol": -114}
{"reaction": "COOCCCCl = C=CCOOC + Cl", "type": "loss of hydrogen chloride", "reaction_enthalpy_kj_per_mol": 69}
{"reaction": "COOCCCCl + C = CCCl + CCOOC", "type": "exchange of groups with methane", "reaction_enthalpy_kj_per_mol": 14}
{"reaction": "COOCCCCl + [H][H] = CO + OCCCCl", "type": "reduction of the peroxide with hydrogen", "reaction_enthalpy_kj_per_mol": -281}
{"reaction": "COOCCCCl + O = COOCCCO + Cl", "type": "exchange of chlorine for hydroxyl", "reaction_enthalpy_kj_per_mol": 25}
{"reaction": "COOCCCCl + ClCl = COOC(Cl)CCCl + Cl", "type": "chlorination of a saturated carbon", "reaction_enthalpy_kj_per_mol": -136}